Computed electron affinities of radicals (gas phase, 298.15 K, from a machine-learned potential, ±0.02 eV)

radical: anion | electron affinity (eV)
[CH2]C(=O)OCOC(=O)OC: [CH2-]C(=O)OCOC(=O)OC | 2.165
[O]Cc1cccc(OCF)c1: [O-]Cc1cccc(OCF)c1 | 2.285
CCN1C[C](S(C)(=O)=O)CC1=O: CCN1C[C-](S(C)(=O)=O)CC1=O | 2.286
CCN1CC(S(C)(=O)=O)[CH]C1=O: CCN1CC(S(C)(=O)=O)[CH-]C1=O | 2.385
CCc1oncc1C(C)[O]: CCc1oncc1C(C)[O-] | 2.552
[CH2]S(=O)(=O)C1CC(=O)N(CC)C1: [CH2-]S(=O)(=O)C1CC(=O)N(CC)C1 | 2.661
CSC1=Cc2cccc([N+](=O)[O-])c2[N]1: CSc1cc2cccc([N+](=O)[O-])c2[n-]1 | 3.255
[O]C(=O)c1cccc(Br)n1: O=C([O-])c1cccc(Br)n1 | 3.819